# Calculated enthalpies of isomers (isolated molecules, 298.15 K)

## C8H11N (±0.018 eV)

isomer,ΔH relative to the lowest isomer listed (eV)
C#CC[C@H]1N[C@@H]1CC=C,2.287
C#CC[C@H]1N[C@H]1C(=C)C,2.104
C#CC/C=C/C(=C)CN,1.751
C=C(C#CC)/C=C/CN,1.468
C=CCC[C@H](C#N)C=C,0.299
C=C(/C=C/CC#N)CC,0.000

## C9H9BrO2 (±0.01 eV)

isomer,ΔH relative to the lowest isomer listed (eV)
O/C(=C/Oc1ccccc1)CBr,0.093
O/C(=C\Oc1ccccc1)CBr,0.000

## C13H24OS2 (±0.03 eV)

isomer,ΔH relative to the lowest isomer listed (eV)
CC(C)C1(C(C)C)COCS[C@H]2CSC[C@@H]21,0.841
CCO[C@]12CC[C@H](CC)S[C@H]1[C@H](C)[C@@H](S)C2,0.000

## C14H19NO (±0.03 eV)

isomer,ΔH relative to the lowest isomer listed (eV)
C=C[C@H](C[C@@H](C=C)c1ccc(N)cc1)OC,1.742
C=C(CO/C=C/C(C)(C)C)c1ccncc1,1.687
C=C[C@H](CCO)N/C=C\Cc1ccccc1,1.621
C=CCCC(=O)N(C)Cc1ccc(C)cc1,0.499
C=CCC(=O)Nc1cccc(C(C)(C)C)c1,0.079
CC(C)(C)[C@H]1C(=O)N[C@@H]1Cc1ccccc1,0.000

## C12H12N2O4 (±0.012 eV)

isomer,ΔH relative to the lowest isomer listed (eV)
O=[N+]([O-])c1ccc([C@H]2C=CCC[C@H]2[N+](=O)[O-])cc1,0.035
O=[N+]([O-])c1ccc([C@H]2C=CCC[C@@H]2[N+](=O)[O-])cc1,0.000

## C11H15FN2O (±0.011 eV)

isomer,ΔH relative to the lowest isomer listed (eV)
CO/C(CCF)=N\Cc1ccc(N)cc1,0.180
CO/C(CCF)=N/Cc1ccc(N)cc1,0.000

## C10H13F3N6O2S (±0.014 eV)

isomer,ΔH relative to the lowest isomer listed (eV)
C[C@H]1N[C@H](C(F)(F)F)C[C@](N)(/C=N\c2csnn2)[C@H]1[N+](=O)[O-],0.400
C[C@H]1N[C@H](C(F)(F)F)C[C@](N)(/C=N/c2csnn2)[C@H]1[N+](=O)[O-],0.102
C[C@H]1N[C@@H](C(F)(F)F)C[C@](N)(/C=N/c2csnn2)[C@H]1[N+](=O)[O-],0.000

## C7H9FO2S (±0.009 eV)

isomer,ΔH relative to the lowest isomer listed (eV)
C=C[C@H](S/C=C\CF)C(=O)O,0.003
C=C[C@H](S/C=C/CF)C(=O)O,0.000